Molecules relaxed and distorted: calculated positions (bohr); atoms in the order of the SMILES, hydrogens last

CN(C)C1=C[C@@H](B(O)O)C1

0.0257 hartree higher:
{"atoms": ["C", "N", "C", "C", "C", "C", "B", "O", "O", "C", "H", "H", "H", "H", "H", "H", "H", "H", "H", "H", "H", "H"],
 "positions": [[-0.6, -2.023, 4.519], [-1.067, 0.073, 2.948], [-0.947, 2.458, 4.307], [0.127, -0.021, 0.703], [1.531, -1.723, -0.515], [1.935, 0.016, -2.802], [0.239, -0.645, -5.32], [1.128, 0.136, -7.667], [-1.84, -1.891, -5.211], [0.512, 2.077, -1.218], [1.318, -2.331, 5.392], [-1.119, -3.821, 3.522], [-1.974, -2.058, 6.134], [-2.297, 2.503, 5.791], [-1.39, 4.097, 3.052], [0.85, 2.624, 5.38], [1.939, -3.664, -0.187], [3.863, 0.343, -3.208], [0.008, -0.327, -9.052], [-2.246, -2.434, -3.531], [1.716, 3.521, -0.742], [-1.16, 2.919, -2.02]]}

Relaxed:
{"atoms": ["C", "N", "C", "C", "C", "C", "B", "O", "O", "C", "H", "H", "H", "H", "H", "H", "H", "H", "H", "H", "H", "H"],
 "positions": [[-0.705, -2.117, 4.556], [-1.07, 0.1, 2.998], [-0.965, 2.472, 4.364], [0.202, 0.04, 0.733], [1.44, -1.738, -0.618], [1.857, -0.009, -2.883], [0.316, -0.66, -5.338], [1.155, 0.122, -7.643], [-1.928, -1.938, -5.222], [0.502, 2.082, -1.232], [1.24, -2.262, 5.265], [-1.121, -3.803, 3.454], [-1.991, -2.044, 6.158], [-2.406, 2.477, 5.832], [-1.346, 4.027, 3.076], [0.882, 2.787, 5.251], [1.925, -3.692, -0.273], [3.821, 0.46, -3.291], [0.002, -0.347, -8.964], [-2.298, -2.431, -3.513], [1.744, 3.638, -0.706], [-1.252, 2.84, -2.006]]}

CN(C)CC(=O)/C=C\[S@@](C)=O

0.0372 hartree higher:
{"atoms": ["C", "N", "C", "C", "C", "O", "C", "C", "S", "C", "O", "H", "H", "H", "H", "H", "H", "H", "H", "H", "H", "H", "H", "H"],
 "positions": [[-4.092, -4.976, 1.452], [-2.505, -3.006, 0.262], [-3.692, -2.023, -1.966], [-1.863, -0.895, 2.127], [-0.021, 0.835, 1.119], [-0.125, 3.092, 1.51], [2.261, -0.23, -0.114], [3.742, 1.135, -1.562], [3.208, 4.255, -2.5], [5.038, 5.581, 0.223], [5.02, 4.657, -4.684], [-5.96, -4.349, 2.074], [-4.537, -6.412, 0.24], [-3.077, -5.691, 3.156], [-4.002, -3.697, -3.224], [-5.469, -1.166, -1.534], [-2.45, -0.744, -2.803], [-3.777, 0.071, 2.518], [-1.208, -1.834, 3.916], [2.302, -2.237, 0.145], [5.225, 0.258, -2.447], [6.802, 4.817, 0.199], [3.882, 5.228, 1.918], [5.051, 7.657, -0.215]]}

Relaxed:
{"atoms": ["C", "N", "C", "C", "C", "O", "C", "C", "S", "C", "O", "H", "H", "H", "H", "H", "H", "H", "H", "H", "H", "H", "H", "H"],
 "positions": [[-4.071, -4.969, 1.526], [-2.514, -3.034, 0.357], [-3.741, -2.061, -1.904], [-2.022, -0.999, 2.121], [-0.017, 0.794, 1.15], [-0.204, 3.072, 1.415], [2.21, -0.339, -0.1], [3.769, 1.042, -1.534], [3.341, 4.263, -2.468], [4.998, 5.636, 0.172], [5.013, 4.555, -4.694], [-5.92, -4.235, 2.132], [-4.391, -6.492, 0.181], [-3.104, -5.743, 3.171], [-4.026, -3.595, -3.243], [-5.581, -1.196, -1.479], [-2.551, -0.641, -2.802], [-3.708, 0.12, 2.585], [-1.298, -1.811, 3.88], [2.514, -2.347, 0.122], [5.383, 0.227, -2.502], [6.889, 4.837, 0.238], [3.938, 5.272, 1.892], [5.095, 7.652, -0.216]]}

CC(=O)CCC(=N)c1ccc(C(F)(F)F)cc1

0.0255 hartree higher:
{"atoms": ["C", "C", "O", "C", "C", "C", "N", "C", "C", "C", "C", "C", "F", "F", "F", "C", "C", "H", "H", "H", "H", "H", "H", "H", "H", "H", "H", "H", "H"],
 "positions": [[-0.709, 4.375, -6.802], [0.463, 1.852, -6.218], [0.13, 0.021, -7.55], [2.113, 1.735, -3.875], [2.756, -0.968, -3.094], [0.523, -2.264, -1.874], [-0.99, -3.71, -3.071], [-0.008, -1.763, 0.85], [-2.111, -2.907, 1.98], [-2.858, -2.591, 4.602], [-1.121, -0.898, 5.933], [-1.771, -0.475, 8.657], [-1.823, -2.652, 9.949], [-4.065, 0.573, 8.914], [-0.123, 1.043, 9.817], [0.961, 0.256, 4.844], [1.511, -0.181, 2.308], [0.695, 5.877, -6.671], [-1.552, 4.346, -8.671], [-2.164, 4.777, -5.397], [3.832, 2.795, -4.312], [1.179, 2.77, -2.355], [3.288, -2.031, -4.774], [4.373, -0.962, -1.821], [-0.454, -3.838, -4.915], [-3.281, -4.124, 0.836], [-4.284, -3.378, 5.359], [2.152, 1.482, 5.96], [3.145, 0.732, 1.496]]}

Relaxed:
{"atoms": ["C", "C", "O", "C", "C", "C", "N", "C", "C", "C", "C", "C", "F", "F", "F", "C", "C", "H", "H", "H", "H", "H", "H", "H", "H", "H", "H", "H", "H"],
 "positions": [[-0.709, 4.375, -6.802], [0.463, 1.852, -6.218], [0.13, 0.021, -7.55], [2.113, 1.735, -3.875], [2.756, -0.968, -3.094], [0.523, -2.264, -1.874], [-0.99, -3.71, -3.071], [-0.008, -1.763, 0.85], [-2.111, -2.907, 1.98], [-2.663, -2.484, 4.498], [-1.121, -0.898, 5.933], [-1.771, -0.475, 8.657], [-1.823, -2.652, 9.949], [-4.065, 0.573, 8.914], [-0.123, 1.043, 9.817], [0.961, 0.256, 4.844], [1.511, -0.181, 2.308], [0.695, 5.877, -6.671], [-1.552, 4.346, -8.671], [-2.164, 4.777, -5.397], [3.832, 2.795, -4.312], [1.179, 2.77, -2.355], [3.288, -2.031, -4.774], [4.373, -0.962, -1.821], [-0.454, -3.838, -4.915], [-3.281, -4.124, 0.836], [-4.284, -3.378, 5.359], [2.152, 1.482, 5.96], [3.145, 0.732, 1.496]]}

FC(F)(F)c1ccc(/C=C/C=N\C2CC2)cc1

0.2601 hartree higher:
{"atoms": ["F", "C", "F", "F", "C", "C", "C", "C", "C", "C", "C", "N", "C", "C", "C", "C", "C", "H", "H", "H", "H", "H", "H", "H", "H", "H", "H", "H", "H"],
 "positions": [[2.439, -10.245, 3.747], [4.277, -8.169, 4.015], [6.5, -9.273, 3.439], [4.338, -7.937, 6.763], [3.841, -5.827, 2.426], [1.3, -4.827, 2.831], [0.685, -2.897, 1.754], [2.372, -1.508, 0.147], [2.031, 1.184, -1.196], [-0.221, 1.936, -1.354], [-0.523, 4.337, -2.85], [-2.274, 6.0, -3.223], [-4.623, 5.183, -1.951], [-6.441, 7.52, -1.299], [-6.835, 6.156, -3.675], [4.835, -2.617, -0.115], [5.517, -4.686, 1.088], [-0.092, -5.588, 4.122], [-1.097, -1.863, 1.966], [3.515, 1.418, -2.264], [-1.719, 1.399, -0.453], [1.434, 5.167, -3.495], [-5.056, 3.835, -1.13], [-5.46, 9.289, -1.522], [-7.317, 7.108, 0.39], [-6.753, 6.888, -5.204], [-8.512, 4.853, -3.61], [6.318, -1.84, -1.371], [7.358, -5.545, 1.263]]}

Relaxed:
{"atoms": ["F", "C", "F", "F", "C", "C", "C", "C", "C", "C", "C", "N", "C", "C", "C", "C", "C", "H", "H", "H", "H", "H", "H", "H", "H", "H", "H", "H", "H"],
 "positions": [[2.533, -10.032, 3.898], [4.306, -8.255, 4.216], [6.516, -9.267, 3.542], [4.425, -7.794, 6.705], [3.706, -5.906, 2.754], [1.301, -4.847, 2.984], [0.715, -2.649, 1.698], [2.512, -1.463, 0.155], [1.99, 0.862, -1.245], [-0.209, 2.128, -1.335], [-0.421, 4.439, -2.823], [-2.343, 5.865, -3.168], [-4.712, 5.296, -2.051], [-6.278, 7.559, -1.317], [-6.979, 6.05, -3.601], [4.908, -2.553, -0.049], [5.51, -4.762, 1.238], [-0.099, -5.75, 4.164], [-1.154, -1.852, 1.894], [3.571, 1.615, -2.316], [-1.839, 1.45, -0.309], [1.31, 5.021, -3.77], [-4.914, 3.625, -0.889], [-5.405, 9.374, -1.617], [-7.435, 7.388, 0.354], [-6.57, 6.86, -5.426], [-8.622, 4.844, -3.506], [6.313, -1.662, -1.234], [7.368, -5.585, 1.059]]}

C=C[C@@H](O)CC(=O)CCC(=O)O

Relaxed:
{"atoms": ["C", "C", "C", "O", "C", "C", "O", "C", "C", "C", "O", "O", "H", "H", "H", "H", "H", "H", "H", "H", "H", "H", "H", "H"],
 "positions": [[-6.04, 3.466, -4.302], [-3.554, 3.434, -3.921], [-2.115, 1.137, -3.126], [-0.016, 0.89, -4.769], [-1.245, 1.387, -0.387], [0.153, -0.905, 0.566], [0.893, -2.562, -0.842], [0.57, -1.067, 3.388], [2.57, -2.991, 4.076], [5.125, -2.18, 3.133], [5.622, -0.12, 2.303], [6.852, -4.031, 3.359], [-7.018, 5.179, -4.827], [-7.16, 1.766, -4.107], [-2.437, 5.136, -4.157], [-3.349, -0.519, -3.278], [0.873, -0.6, -4.219], [-2.851, 1.757, 0.858], [0.033, 3.002, -0.206], [-1.242, -1.567, 4.245], [1.065, 0.805, 4.088], [2.146, -4.837, 3.275], [2.705, -3.229, 6.119], [8.424, -3.346, 2.734]]}

0.0410 hartree higher:
{"atoms": ["C", "C", "C", "O", "C", "C", "O", "C", "C", "C", "O", "O", "H", "H", "H", "H", "H", "H", "H", "H", "H", "H", "H", "H"],
 "positions": [[-6.131, 3.36, -4.45], [-3.758, 3.484, -3.929], [-2.091, 1.091, -3.117], [-0.03, 0.812, -4.794], [-1.279, 1.508, -0.245], [0.138, -0.864, 0.556], [0.877, -2.446, -0.827], [0.501, -1.088, 3.532], [2.638, -2.931, 4.121], [5.101, -2.078, 3.024], [5.614, 0.011, 2.408], [6.833, -4.022, 3.298], [-7.047, 5.103, -4.826], [-7.173, 1.733, -4.158], [-2.48, 5.215, -4.173], [-3.354, -0.569, -3.354], [0.921, -0.578, -4.213], [-2.768, 1.818, 0.931], [0.135, 2.949, -0.1], [-1.217, -1.654, 4.207], [1.094, 0.784, 4.138], [2.263, -4.803, 3.167], [2.791, -3.364, 6.06], [8.483, -3.303, 2.738]]}

C=C(C)/C=N/OC(=O)CCO

Relaxed:
{"atoms": ["C", "C", "C", "C", "N", "O", "C", "O", "C", "C", "O", "H", "H", "H", "H", "H", "H", "H", "H", "H", "H", "H"],
 "positions": [[-3.112, -0.318, -7.303], [-2.042, 0.864, -5.337], [-1.39, 3.616, -5.329], [-1.467, -0.616, -3.085], [-0.441, 0.473, -1.186], [-0.069, -1.355, 0.734], [0.998, -0.362, 2.856], [1.524, 1.822, 3.139], [1.419, -2.432, 4.762], [2.293, -1.358, 7.277], [4.659, -0.144, 7.08], [-3.57, 0.687, -9.02], [-3.544, -2.315, -7.231], [-2.3, 4.571, -3.75], [0.638, 3.877, -5.087], [-1.98, 4.499, -7.088], [-1.912, -2.622, -3.052], [-0.328, -3.507, 4.971], [2.842, -3.716, 4.003], [0.859, -0.066, 8.013], [2.528, -2.888, 8.629], [4.398, 1.296, 6.0]]}

0.0492 hartree higher:
{"atoms": ["C", "C", "C", "C", "N", "O", "C", "O", "C", "C", "O", "H", "H", "H", "H", "H", "H", "H", "H", "H", "H", "H"],
 "positions": [[-3.27, -0.23, -7.387], [-2.142, 0.975, -5.293], [-1.412, 3.536, -5.538], [-1.406, -0.591, -3.063], [-0.431, 0.406, -1.19], [-0.055, -1.327, 0.721], [0.924, -0.223, 2.852], [1.677, 1.908, 3.219], [1.43, -2.4, 4.728], [2.361, -1.372, 7.272], [4.779, -0.126, 7.113], [-3.566, 0.705, -9.066], [-3.523, -2.313, -7.094], [-2.259, 4.593, -3.801], [0.651, 3.815, -5.113], [-1.955, 4.558, -7.004], [-1.945, -2.664, -3.106], [-0.362, -3.659, 5.046], [2.907, -3.763, 4.104], [0.921, -0.121, 8.094], [2.406, -2.896, 8.638], [4.323, 1.327, 6.07]]}